## Calculated heats of reaction (gas phase, 298.15 K, ±0.03 eV)

reaction	heat of reaction (eV)
C=CN1CCCCC1 + [H][H] (hydrogen) ⇌ CCN1CCCCC1	-1.089
C=CN1CCCCC1 + ClCl (chlorine) ⇌ C=CN1CCC(Cl)CC1 + Cl (hydrogen chloride)	-1.377
C=CN1CCCCC1 + Br (hydrogen bromide) ⇌ CC(Br)N1CCCCC1	-0.897
C=CN1CCCCC1 + Br (hydrogen bromide) ⇌ BrCCN1CCCCC1	-0.500
CCc1cnc(C=O)cn1 + ClCl (chlorine) ⇌ CCc1ncc(C=O)nc1Cl + Cl (hydrogen chloride)	-1.288
CCc1cnc(C=O)cn1 + OO (hydrogen peroxide) ⇌ CCc1cnc(C(=O)O)cn1 + O (water)	-3.789
CCc1cnc(C=O)cn1 + O (water) ⇌ CCc1cnc(C(O)O)cn1	-0.265
CCc1cnc(C=O)cn1 + [H][H] (hydrogen) ⇌ CCc1cnc(CO)cn1	-0.765
O=C(O)c1cc(Cc2ccccc2)on1 + C (methane) ⇌ Cc1cc(C(=O)O)no1 + Cc1ccccc1 (toluene)	0.057
O=C(O)c1cc(Cc2ccccc2)on1 + CO (methanol) ⇌ COC(=O)c1cc(Cc2ccccc2)on1 + O (water)	-0.205
O=C(O)c1cc(Cc2ccccc2)on1 + ClCl (chlorine) ⇌ O=C(O)c1cc(C(Cl)c2ccccc2)on1 + Cl (hydrogen chloride)	-1.121
O=C(O)c1cc(Cc2ccccc2)on1 ⇌ c1ccc(Cc2ccno2)cc1 + O=C=O (carbon dioxide)	-0.362
CC(=O)C1CCN(C2CC2)C1 + [H][H] (hydrogen) ⇌ CC(O)C1CCN(C2CC2)C1	-0.685
CC(=O)C1CCN(C2CC2)C1 + C#N (hydrogen cyanide) ⇌ CC(O)(C#N)C1CCN(C2CC2)C1	-0.641
CC(=O)C1CCN(C2CC2)C1 + CO (methanol) ⇌ COC(C)(O)C1CCN(C2CC2)C1	-0.518
CC(=O)C1CCN(C2CC2)C1 + ClCl (chlorine) ⇌ O=C(CCl)C1CCN(C2CC2)C1 + Cl (hydrogen chloride)	-1.071